## Fish of single atoms of S and Zn, Zn7S8, calculated

Start (Å):
S (5.66, -0.04, -0.03); Zn (3.76, 0.90, 0.03); S (2.01, 1.62, -0.10); Zn (0.26, 2.60, -0.05); S (-1.20, 1.69, 0.02); Zn (-2.66, 0.53, -0.07); S (-4.09, -0.84, 0.06); Zn (-5.53, -1.95, 0.04); S (-5.56, -0.02, -0.02); Zn (-5.38, 1.97, 0.07); S (-4.06, 0.84, 0.07); Zn (-1.19, -1.77, -0.02); S (0.36, -2.65, -0.06); Zn (1.87, -1.70, 0.06); S (3.77, -0.80, 0.09)

Relaxed: Zn6S8 and Zn
Energy released: 1211 kcal/mol, ±2%